**Computed conformers of C=C[C@@H]1CCN(C=C)C1 (gas phase, atoms numbered as in the SMILES, hydrogens last, ±0.4 kJ/mol)**

conformer	shape	ΔE (kJ/mol)
1	C1-C2-C3-C4 -121°; C5-N6-C7-C8 160°	0.0
2	C1-C2-C3-C4 -123°; C5-N6-C7-C8 -12°	0.1
3	C1-C2-C3-C4 -119°; C5-N6-C7-C8 -11°	2.4
4	C1-C2-C3-C4 -121°; C5-N6-C7-C8 159°	3.4
5	C1-C2-C3-C4 102°; C5-N6-C7-C8 -180°	3.6